## Computed reaction energies (gas phase, 298.15 K, machine-learned potential, ±0.02 eV)

reaction: type; reaction enthalpy (eV)
- O=C1CC1Br + C#N (hydrogen cyanide) ⇌ N#CC1(O)CC1Br: addition of hydrogen cyanide to the carbonyl group; -1.147
- O=C1CC1Br + ClCl (chlorine) ⇌ O=C1CC1(Cl)Br + Cl (hydrogen chloride): chlorination of a saturated carbon; -1.047